**Reaction enthalpies from bond strengths, calculated (gas phase, 298.15 K, bond dissociation enthalpies in kcal/mol, ±0.6 kcal/mol)**

O=C(OC[N+](=O)[O-])c1cccc(Br)c1 + [H][H] -> Brc1ccccc1 + O=COC[N+](=O)[O-]; broken C-C in O=C(OC[N+](=O)[O-])c1cccc(Br)c1 110.4, H-H in [H][H] 104.1; formed C-H in Brc1ccccc1 112.8, C-H in O=COC[N+](=O)[O-] 101.7; ΔH 214.5 - 214.5 = 0.0 kcal/mol

O=C(OC[N+](=O)[O-])c1cccc(CO)c1 + O -> O=C(O)OC[N+](=O)[O-] + OCc1ccccc1; broken C-C in O=C(OC[N+](=O)[O-])c1cccc(CO)c1 111.1, O-H in O 118.6; formed C-O in O=C(O)OC[N+](=O)[O-] 114.5, C-H in OCc1ccccc1 112.5; ΔH 229.7 - 227.0 = 2.7 kcal/mol